Distorted molecules: calculated positions (Å) and forces (meV/Å, ±9); atoms in the order of the SMILES, hydrogens last

C[C@H](CS(C)(=O)=O)OS(C)(=O)=O

Energy above the relaxed shape: 10395 meV

atom  x (Å)   y (Å)   z (Å)   Fx (meV/Å)  Fy (meV/Å)  Fz (meV/Å)
C1    -1.509  -2.130  -0.416  2921        790         6308
C2    -0.477  -0.939  -0.390  -12919      3000        542
C3    0.529   -0.966  -1.269  8694        -1197       1866
S4    1.429   0.596   -1.384  10950       -6537       -3642
C5    2.623   0.725   0.038   -6299       381         578
O6    2.499   0.430   -2.517  -3832       70          3506
O7    0.558   1.597   -1.523  -5859       6591        -128
O8    -0.224  -0.627  0.969   2767        -558        369
S9    -1.166  0.217   1.828   -11817      4656        -5761
C10   -1.274  2.120   1.215   6263        -1865       6895
O11   -2.808  -0.035  1.295   6325        -108        2019
O12   -1.038  0.321   3.200   2091        -1344       2927
H13   -0.592  -2.789  -0.061  -2906       -659        283
H14   -1.649  -2.396  -1.329  -849        -1507       -5956
H15   -2.605  -2.055  0.105   3503        78          -512
H16   -1.474  0.065   -0.967  2824        -1892       1816
H17   1.380   -1.704  -0.718  -1536       1555        -1586
H18   0.447   -1.351  -2.215  -865        -680        -2213
H19   2.005   0.625   0.949   256         1061        -88
H20   3.012   1.645   -0.191  1701        1736        -55
H21   3.045   -0.172  0.040   3103        -3145       -683
H22   -2.017  2.583   1.863   273         -328        -193
H23   0.072   2.434   1.580   -4225       -318        -1128
H24   -1.332  2.128   0.244   -562        219         -5167

CC(C)(C)/C=N/CC#N

Energy above the relaxed shape: 143 meV

atom  x (Å)   y (Å)   z (Å)   Fx (meV/Å)  Fy (meV/Å)  Fz (meV/Å)
C1    1.372   0.138   1.285   16          -56         11
C2    -0.012  -0.350  0.884   92          69          29
C3    -0.030  -1.878  0.786   18          -8          10
C4    -1.056  0.104   1.910   19          -15         -14
C5    -0.419  0.194   -0.456  2958        871         1117
N6    0.319   0.951   -1.155  198         99          -6
C7    -0.235  1.384   -2.429  -13         -33         15
C8    0.606   0.909   -3.534  -7          -3          -1
N9    1.249   0.523   -4.413  -1          5           7
H10   1.640   -0.280  2.256   -2          10          -8
H11   2.120   -0.167  0.555   -14         11          13
H12   1.400   1.224   1.353   -1          16          -1
H13   -1.008  -2.243  0.467   -6          -7          1
H14   0.717   -2.230  0.076   -6          0           -6
H15   0.191   -2.314  1.760   -7          4           -11
H16   -0.823  -0.322  2.885   -9          5           -3
H17   -2.056  -0.225  1.627   -15         -2          3
H18   -1.064  1.190   2.004   3           5           1
H19   -1.335  -0.089  -0.778  -3201       -982        -1138
H20   -1.257  1.029   -2.598  -19         2           -22
H21   -0.240  2.473   -2.457  -2          10          2